# Computed conformers (gas phase, atoms numbered as in the SMILES, hydrogens last, from a machine-learned potential, ±0.1 kcal/mol)

## NC[C@H]1CCCC[C@@H]1Br

conformer,shape,relative energy (kcal/mol)
1,H10-N1-C2-C3 -84°; N1-C2-C3-C4 -71°; C2 on C3 equatorial; Br9 on C8 equatorial,0.00
2,H10-N1-C2-C3 53°; N1-C2-C3-C4 -70°; C2 on C3 equatorial; Br9 on C8 equatorial,0.84
3,H10-N1-C2-C3 -79°; N1-C2-C3-C4 60°; C2 on C3 equatorial; Br9 on C8 equatorial,0.96
4,H10-N1-C2-C3 61°; N1-C2-C3-C4 62°; C2 on C3 equatorial; Br9 on C8 equatorial,1.31
5,H10-N1-C2-C3 67°; N1-C2-C3-C4 63°; C2 on C3 axial; Br9 on C8 axial,2.55

## NC[C@H]1CCCC[C@H]1C(=O)O

conformer,shape,relative energy (kcal/mol)
1,H12-N1-C2-C3 -58°; N1-C2-C3-C4 -170°; C7-C8-C9-O10 19°; C8-C9-O11-H26 -6°; C2 on C3 equatorial; C9 on C8 axial; hydrogen bond O11-H···N1 1.84 Å,0.00
2,H12-N1-C2-C3 -72°; N1-C2-C3-C4 179°; C7-C8-C9-O10 105°; C8-C9-O11-H26 179°; C2 on C3 equatorial; C9 on C8 axial,1.93
3,H12-N1-C2-C3 65°; N1-C2-C3-C4 177°; C7-C8-C9-O10 47°; C8-C9-O11-H26 -178°; C2 on C3 equatorial; C9 on C8 axial,2.23
4,H12-N1-C2-C3 -175°; N1-C2-C3-C4 63°; C7-C8-C9-O10 5°; C8-C9-O11-H26 180°; C2 on C3 axial; C9 on C8 equatorial,2.56
5,H12-N1-C2-C3 66°; N1-C2-C3-C4 179°; C7-C8-C9-O10 -134°; C8-C9-O11-H26 179°; C2 on C3 equatorial; C9 on C8 axial,3.13

## NC[C@H]1CCCC[C@@H]1C(=O)O

conformer,shape,relative energy (kcal/mol)
1,H12-N1-C2-C3 177°; N1-C2-C3-C4 -79°; C7-C8-C9-O10 -22°; C8-C9-O11-H26 8°; C2 on C3 equatorial; C9 on C8 equatorial; hydrogen bond O11-H···N1 1.86 Å,0.00
2,H12-N1-C2-C3 160°; N1-C2-C3-C4 -67°; C7-C8-C9-O10 -47°; C8-C9-O11-H26 179°; C2 on C3 equatorial; C9 on C8 equatorial,0.95
3,H12-N1-C2-C3 -67°; N1-C2-C3-C4 -69°; C7-C8-C9-O10 130°; C8-C9-O11-H26 -178°; C2 on C3 equatorial; C9 on C8 equatorial,1.60
4,H12-N1-C2-C3 165°; N1-C2-C3-C4 59°; C7-C8-C9-O10 -84°; C8-C9-O11-H26 -176°; C2 on C3 equatorial; C9 on C8 equatorial,1.79
5,H12-N1-C2-C3 -61°; N1-C2-C3-C4 63°; C7-C8-C9-O10 105°; C8-C9-O11-H26 178°; C2 on C3 equatorial; C9 on C8 equatorial,2.09